Computed isomers of C9H10 (isolated molecules, 298.15 K, ±0.19 kcal/mol):

| isomer | relative enthalpy (kcal/mol) |
| --- | --- |
| C[C@@H]1C=CC2=CC=C[C@@H]21 | 0.0 |
| C[C@@H]1C=CC2=CC=C[C@H]21 | 0.2 |